Geometry (computed, isolated molecules, Å, at the energy minimum):

24
C9H6F3N5O
C 1.476 1.715 0.769
N 0.528 -2.045 -2.132
O 2.531 2.303 1.374
H 2.819 0.516 -0.380
F 0.607 3.575 2.701
C 1.101 -0.936 -1.867
C -0.561 0.446 -0.551
H 2.222 2.939 2.024
H -1.392 -0.019 -1.064
C -1.690 -3.146 -1.736
N -1.578 -3.157 0.340
H 1.954 -0.683 -2.493
H -2.069 -3.312 -2.726
C 0.761 0.073 -0.837
N -2.367 -3.525 -0.654
N -0.861 1.380 0.331
C -0.499 -2.530 -1.321
F -0.984 4.037 1.327
C -0.388 3.030 1.959
N -0.444 -2.558 0.013
C 0.129 1.993 0.992
H -1.811 -3.350 1.297
F -1.261 2.515 2.815
C 1.778 0.739 -0.184

Structure: Oc1cc(/C=N\c2cn[nH]n2)cnc1C(F)(F)F

39
C15H16F3N3O2
H 0.108 0.492 -1.055
C 2.741 -1.253 0.185
C 0.713 -0.352 -0.762
O -1.530 -0.805 -2.242
N -2.443 2.495 0.642
C -1.459 3.355 0.892
H -1.076 -0.223 1.781
F -3.711 -2.609 -2.259
C 2.426 1.242 0.126
H 2.630 -4.404 0.106
H 1.147 0.045 2.421
C 1.962 -0.158 -0.175
C -0.244 3.002 1.476
H 3.417 1.410 -0.299
H -1.121 -2.709 -2.004
F -3.793 -1.208 -3.887
H 0.522 3.749 1.635
C 0.234 -1.641 -0.965
H 1.749 1.945 -0.361
H 3.325 1.009 2.076
H -2.980 -0.488 -0.789
H 3.718 -1.130 0.631
C -1.138 0.834 1.551
N -2.279 1.216 0.989
C -0.054 1.678 1.816
H 2.680 2.605 1.770
H -1.661 4.374 0.594
C -3.867 -1.312 -2.557
C 2.261 -2.538 -0.042
F -5.100 -0.955 -2.189
N -1.078 -1.877 -1.426
H -2.992 0.582 -2.209
C -2.841 -0.440 -1.867
O 3.069 -3.577 0.317
H 0.639 -3.750 -0.770
H 1.313 1.466 3.434
C 1.220 1.134 2.398
C 2.482 1.540 1.630
C 1.011 -2.744 -0.611

Structure: Oc1cc(CCCc2ccnnc2)cc(NOCC(F)(F)F)c1

19
C6H7F2N3O
H -2.231 0.531 1.618
H 0.532 -1.089 -1.248
H 2.005 0.124 0.675
C -0.697 -0.094 0.216
H -1.837 -3.692 -1.654
C -1.335 -2.103 -0.828
C -1.925 -0.209 0.890
N -2.782 -1.197 0.700
N 1.568 0.819 0.082
F 3.620 1.600 -0.361
H 0.106 1.385 1.525
O -1.076 -3.099 -1.692
F 2.525 2.587 1.232
C 0.195 1.088 0.477
C -0.386 -1.084 -0.680
C 2.379 1.961 0.017
H -0.162 1.933 -0.119
H 1.979 2.700 -0.675
N -2.480 -2.161 -0.175

Structure: Oc1cc(CNC(F)F)cnn1

11
C4H3Cl2NO
Cl 0.259 -2.612 0.678
N -0.467 -0.658 -1.047
C 0.369 0.157 0.849
C -0.489 0.702 -1.137
Cl -1.086 1.461 -2.540
O 0.908 0.288 2.086
H -0.781 -1.300 -1.751
C 0.062 -0.996 0.179
H 1.077 -0.590 2.440
C 0.018 1.250 0.012
H 0.127 2.296 0.231

Structure: Oc1cc(Cl)[nH]c1Cl

30
C10H15ClN2OS
C -3.620 0.804 0.945
H 2.901 0.491 0.741
H 3.249 2.075 -1.136
C 0.925 -0.108 0.199
C 2.034 0.933 0.242
N 0.645 -0.569 1.553
H 0.562 -2.017 -0.775
Cl -2.000 1.149 3.153
H 0.581 0.234 2.167
C -0.573 -1.359 1.700
H 0.039 0.357 -0.265
C 2.779 0.157 -2.015
C -2.492 0.365 1.697
C -1.827 -0.706 1.186
H -5.344 0.786 -0.919
H -0.700 -1.570 2.761
H 2.992 0.450 -3.043
H 1.571 1.893 -1.631
H 1.715 1.789 0.842
C 1.357 -1.275 -0.689
S -2.594 -1.212 -0.282
N 1.748 -0.874 -2.034
C -3.785 0.027 -0.160
O -4.722 0.087 -1.136
H -0.438 -2.320 1.203
H 0.935 -0.528 -2.531
H -4.251 1.634 1.221
H 2.210 -1.766 -0.212
C 2.415 1.373 -1.167
H 3.688 -0.300 -1.615

Structure: Oc1cc(Cl)c(CN[C@H]2CCCNC2)s1